A relaxed molecule: calculated positions (Å); atoms in the order of the SMILES, hydrogens last

**C#CCCCCC(F)F**

atom x y z
C1 1.430 1.024 3.024
C2 0.589 0.256 2.632
C3 -0.438 -0.656 2.130
C4 -0.989 -0.228 0.767
C5 0.070 -0.246 -0.325
C6 -0.491 0.202 -1.666
C7 0.546 0.186 -2.750
F8 0.981 -1.086 -2.970
F9 0.010 0.625 -3.921
H10 2.170 1.696 3.383
H11 -1.249 -0.707 2.857
H12 -0.017 -1.660 2.055
H13 -1.804 -0.903 0.497
H14 -1.415 0.773 0.852
H15 0.478 -1.254 -0.420
H16 0.897 0.404 -0.033
H17 -1.311 -0.445 -1.984
H18 -0.879 1.220 -1.596
H19 1.421 0.799 -2.534